Conformers, calculated (isolated molecules, atoms numbered as in the SMILES, hydrogens last, machine-learned potential, ±0.1 kcal/mol):

**COC(=O)[C@@H](C=O)/C=C/[S@](C)=O**

conformer: shape | energy above the lowest (kcal/mol)
1: C1-O2-C3-O4 -3°; O2-C3-C5-C6 159°; C3-C5-C6-O7 139°; C3-C5-C8-C9 -101°; C8-C9-S10-C11 117° | 0.00
2: C1-O2-C3-O4 -2°; O2-C3-C5-C6 161°; C3-C5-C6-O7 133°; C3-C5-C8-C9 -91°; C8-C9-S10-C11 118° | 0.03
3: C1-O2-C3-O4 -2°; O2-C3-C5-C6 158°; C3-C5-C6-O7 137°; C3-C5-C8-C9 112°; C8-C9-S10-C11 120° | 0.79
4: C1-O2-C3-O4 0°; O2-C3-C5-C6 59°; C3-C5-C6-O7 125°; C3-C5-C8-C9 115°; C8-C9-S10-C11 115° | 0.84

**COC(=O)[C@@H](C=O)/C=C\[S@@](C)=O**

1: C1-O2-C3-O4 -4°; O2-C3-C5-C6 66°; C3-C5-C6-O7 130°; C3-C5-C8-C9 64°; C8-C9-S10-C11 -111° | 0.00
2: C1-O2-C3-O4 4°; O2-C3-C5-C6 80°; C3-C5-C6-O7 6°; C3-C5-C8-C9 158°; C8-C9-S10-C11 -112° | 1.52
3: C1-O2-C3-O4 1°; O2-C3-C5-C6 61°; C3-C5-C6-O7 127°; C3-C5-C8-C9 172°; C8-C9-S10-C11 -134° | 1.72
4: C1-O2-C3-O4 0°; O2-C3-C5-C6 65°; C3-C5-C6-O7 148°; C3-C5-C8-C9 160°; C8-C9-S10-C11 121° | 1.98
5: C1-O2-C3-O4 -1°; O2-C3-C5-C6 126°; C3-C5-C6-O7 -155°; C3-C5-C8-C9 147°; C8-C9-S10-C11 107° | 2.58